**Calculated bond dissociation enthalpy by substituent (gas phase, 298.15 K, ±2 kJ/mol)**

substituent,molecule,product,bond dissociation enthalpy (kJ/mol)
amino,Nc1ccc2ccc(Cc3ccccc3)nc2c1,Nc1ccc2[c]cc(Cc3ccccc3)nc2c1 + [H],469.0
methyl,Cc1ccc2ccc(Cc3ccccc3)nc2c1,Cc1ccc2[c]cc(Cc3ccccc3)nc2c1 + [H],469.4
H,c1ccc(Cc2ccc3ccccc3n2)cc1,[c]1cc(Cc2ccccc2)nc2ccccc12 + [H],469.7
hydroxy,Oc1ccc2ccc(Cc3ccccc3)nc2c1,Oc1ccc2[c]cc(Cc3ccccc3)nc2c1 + [H],469.7
mercapto,Sc1ccc2ccc(Cc3ccccc3)nc2c1,Sc1ccc2[c]cc(Cc3ccccc3)nc2c1 + [H],470.0
fluoro,Fc1ccc2ccc(Cc3ccccc3)nc2c1,Fc1ccc2[c]cc(Cc3ccccc3)nc2c1 + [H],470.1
chloro,Clc1ccc2ccc(Cc3ccccc3)nc2c1,Clc1ccc2[c]cc(Cc3ccccc3)nc2c1 + [H],470.4
bromo,Brc1ccc2ccc(Cc3ccccc3)nc2c1,Brc1ccc2[c]cc(Cc3ccccc3)nc2c1 + [H],470.6

substituent,molecule,product,bond dissociation enthalpy (kJ/mol)
dihydroxyboryl,O=C(CCC(=O)C(F)F)B(O)O,O=[C]B(O)O + [CH2]CC(=O)C(F)F,329.8
H,O=CCCC(=O)C(F)F,[CH]=O + [CH2]CC(=O)C(F)F,351.4
acetyl,CC(=O)C(=O)CCC(=O)C(F)F,CC(=O)[C]=O + [CH2]CC(=O)C(F)F,356.3
4-chlorophenyl,O=C(CCC(=O)C(F)F)c1ccc(Cl)cc1,O=[C]c1ccc(Cl)cc1 + [CH2]CC(=O)C(F)F,358.2
carbamoyl,NC(=O)C(=O)CCC(=O)C(F)F,NC(=O)[C]=O + [CH2]CC(=O)C(F)F,376.6
acetoxy,CC(=O)OC(=O)CCC(=O)C(F)F,CC(=O)O[C]=O + [CH2]CC(=O)C(F)F,380.7

substituent,molecule,product,bond dissociation enthalpy (kJ/mol)
carbamoyl,CCOC(=O)c1cccc(C(N)=O)c1,CCOC(=O)c1[c]c(C(N)=O)ccc1 + [H],468.2
tert-butyl,CCOC(=O)c1cccc(C(C)(C)C)c1,CCOC(=O)c1[c]c(C(C)(C)C)ccc1 + [H],470.0
dimethylamino,CCOC(=O)c1cccc(N(C)C)c1,CCOC(=O)c1[c]c(N(C)C)ccc1 + [H],470.2
isopropyl,CCOC(=O)c1cccc(C(C)C)c1,CCOC(=O)c1[c]c(C(C)C)ccc1 + [H],472.5
acetyl,CCOC(=O)c1cccc(C(C)=O)c1,CCOC(=O)c1[c]c(C(C)=O)ccc1 + [H],472.6
vinyl,C=Cc1cccc(C(=O)OCC)c1,C=Cc1[c]c(C(=O)OCC)ccc1 + [H],473.2
cyclopropyl,CCOC(=O)c1cccc(C2CC2)c1,CCOC(=O)c1[c]c(C2CC2)ccc1 + [H],473.3
phenyl,CCOC(=O)c1cccc(-c2ccccc2)c1,CCOC(=O)c1[c]c(-c2ccccc2)ccc1 + [H],474.7
ethyl,CCOC(=O)c1cccc(CC)c1,CCOC(=O)c1[c]c(CC)ccc1 + [H],474.9
methyl,CCOC(=O)c1cccc(C)c1,CCOC(=O)c1[c]c(C)ccc1 + [H],475.1
benzyl,CCOC(=O)c1cccc(Cc2ccccc2)c1,CCOC(=O)c1[c]c(Cc2ccccc2)ccc1 + [H],475.2
aminomethyl,CCOC(=O)c1cccc(CN)c1,CCOC(=O)c1[c]c(CN)ccc1 + [H],475.3
H,CCOC(=O)c1ccccc1,CCOC(=O)c1[c]cccc1 + [H],475.5
mercapto,CCOC(=O)c1cccc(S)c1,CCOC(=O)c1[c]c(S)ccc1 + [H],476.4
methoxy,CCOC(=O)c1cccc(OC)c1,CCOC(=O)c1[c]c(OC)ccc1 + [H],476.5
hydroxymethyl,CCOC(=O)c1cccc(CO)c1,CCOC(=O)c1[c]c(CO)ccc1 + [H],477.5
methylthio,CCOC(=O)c1cccc(SC)c1,CCOC(=O)c1[c]c(SC)ccc1 + [H],477.8
acetamido,CCOC(=O)c1cccc(NC(C)=O)c1,CCOC(=O)c1[c]c(NC(C)=O)ccc1 + [H],478.5
amino,CCOC(=O)c1cccc(N)c1,CCOC(=O)c1[c]c(N)ccc1 + [H],478.6
formyl,CCOC(=O)c1cccc(C=O)c1,CCOC(=O)c1[c]c(C=O)ccc1 + [H],478.7
hydroxy,CCOC(=O)c1cccc(O)c1,CCOC(=O)c1[c]c(O)ccc1 + [H],479.5
methoxycarbonyl,CCOC(=O)c1cccc(C(=O)OC)c1,CCOC(=O)c1[c]c(C(=O)OC)ccc1 + [H],480.0
acetoxy,CCOC(=O)c1cccc(OC(C)=O)c1,CCOC(=O)c1[c]c(OC(C)=O)ccc1 + [H],480.2
carboxy,CCOC(=O)c1cccc(C(=O)O)c1,CCOC(=O)c1[c]c(C(=O)O)ccc1 + [H],480.6
ethynyl,C#Cc1cccc(C(=O)OCC)c1,C#Cc1[c]c(C(=O)OCC)ccc1 + [H],481.1
bromo,CCOC(=O)c1cccc(Br)c1,CCOC(=O)c1[c]c(Br)ccc1 + [H],481.1
trifluoromethyl,CCOC(=O)c1cccc(C(F)(F)F)c1,CCOC(=O)c1[c]c(C(F)(F)F)ccc1 + [H],481.9
chloro,CCOC(=O)c1cccc(Cl)c1,CCOC(=O)c1[c]c(Cl)ccc1 + [H],483.0
methylsulfonyl,CCOC(=O)c1cccc(S(C)(=O)=O)c1,CCOC(=O)c1[c]c(S(C)(=O)=O)ccc1 + [H],483.1
cyano,CCOC(=O)c1cccc(C#N)c1,CCOC(=O)c1[c]c(C#N)ccc1 + [H],483.6
fluoro,CCOC(=O)c1cccc(F)c1,CCOC(=O)c1[c]c(F)ccc1 + [H],486.5
nitro,CCOC(=O)c1cccc([N+](=O)[O-])c1,CCOC(=O)c1[c]c([N+](=O)[O-])ccc1 + [H],487.9